Geometry, computed (isolated molecules, Å, at the energy minimum)

COc1c(COc2cccc3n[nH]nc23)cc(N)cc1S(C)(=O)=O, C15H16N4O4S:

Rotational constants (GHz): 0.333, 0.198, 0.165

40
COc1c(COc2cccc3n[nH]nc23)cc(N)cc1S(C)(=O)=O C15H16N4O4S
H 0.7905 -2.1267 -4.4473
N -0.1357 -0.6659 -3.3926
C 0.1576 1.7916 -0.1062
H -0.8163 4.3957 2.7221
C 2.5988 0.0143 -1.0628
C -2.5637 -0.3333 -0.6474
H -0.8788 3.5767 0.4426
C -0.1601 2.5522 2.1856
C -2.1206 -2.6802 -1.1882
H 0.6986 -2.2506 0.7109
N 0.1432 -1.9176 -3.7067
H 2.8245 -0.7918 -1.7545
C -1.7042 0.1400 -1.6023
H 0.4915 1.3985 -2.2064
C -1.0273 -0.8225 -2.3948
C -0.1937 1.9415 -1.5600
O 3.0542 -1.1289 1.7762
C 0.4835 1.4013 2.6418
H -0.2513 3.4783 3.9884
O 1.3082 -0.2792 -0.5204
H -0.2103 2.9895 -1.8476
C 0.9859 0.4822 1.7321
H 3.3425 0.0413 -0.2693
C -1.2295 -2.2047 -2.1761
N -0.7021 3.4659 3.0889
H -3.0842 0.3830 -0.0278
H -3.4705 -2.0357 0.3177
H 1.1631 -3.1964 2.1635
C 0.7168 -2.2744 1.7967
C -0.3290 2.7187 0.8115
O -1.5397 1.4820 -1.7895
N -0.4550 -2.8879 -3.0449
H -2.2733 -3.7374 -1.0341
H -0.2753 -2.1336 2.2167
O 1.6490 -0.9178 3.8051
H 0.5984 1.2034 3.6991
S 1.7605 -0.9757 2.3758
C 0.8482 0.6700 0.3551
H 2.5805 0.9638 -1.6002
C -2.7749 -1.7294 -0.4508

CCc1cc([S@@](C)=O)no1, C6H9NO2S:

Rotational constants (GHz): 2.612, 0.645, 0.542

19
CCc1cc([S@@](C)=O)no1 C6H9NO2S
C -0.2712 0.5031 0.1102
H -0.4195 0.3924 3.0725
H -1.6018 -2.0008 -2.4336
O -2.6444 0.5090 -1.8127
C 1.4758 0.2403 2.0369
H 0.9614 0.9810 3.9939
C -0.1380 0.0745 -1.2337
C 0.5232 0.9324 3.0000
H 0.3085 1.9488 2.6746
H -1.9473 -1.3175 -4.0527
N 1.0124 -0.4947 -1.4765
H 1.7145 -0.7644 2.3893
C 0.9110 0.1331 0.6665
H -0.2502 -1.4984 -3.5016
C -1.2761 -1.3000 -3.1982
O 1.6909 -0.4588 -0.2600
H -1.1192 0.9823 0.5616
S -1.3522 0.3578 -2.5151
H 2.4222 0.7802 1.9785

C#CCOC(=O)OC[SiH3], C5H8O3Si:

Rotational constants (GHz): 3.904, 0.534, 0.529

17
C#CCOC(=O)OC[SiH3] C5H8O3Si
H 1.6963 0.7829 1.6838
Si 0.1300 2.6117 2.3586
C 0.1265 -1.2964 -2.4075
C -0.9662 -2.2302 -2.1527
H 0.1525 0.1180 2.1827
O -0.0008 -0.1033 -1.6233
H 0.7463 3.6956 1.5746
H 0.6277 2.6535 3.7468
C 0.4270 -0.2322 -0.3624
H -1.3358 2.7542 2.3492
C -1.8701 -3.0006 -1.9558
C 0.6181 0.9417 1.6407
O 0.1842 0.9175 0.2655
H 0.1013 -0.9554 -3.4379
O 0.9452 -1.2051 0.1127
H -2.6648 -3.6813 -1.7764
H 1.0827 -1.7706 -2.1990

[N-]=[N+]=N/C=C\C1CC1, C5H7N3:

Rotational constants (GHz): 8.950, 0.825, 0.803

15
[N-]=[N+]=N/C=C\C1CC1 C5H7N3
C 0.4644 0.6595 -0.0053
N -0.8104 0.6885 2.0192
H 1.2017 1.1483 -0.6299
C -0.1031 -0.6057 -0.4870
H -1.1941 -1.3254 -2.2871
N -1.0273 1.3237 3.0545
C 0.1459 1.2600 1.1439
H -0.0393 0.0450 -2.6080
C 0.7780 -1.5360 -1.2858
H 0.6492 -2.5959 -1.1316
H -0.8290 -1.0678 0.1648
H 0.5990 2.1942 1.4480
C -0.3173 -0.7819 -1.9717
N -1.3130 1.8134 4.0373
H 1.7952 -1.2198 -1.4613

O=C(O)/C=C/[C@@H](O)CF, C5H7FO3:

Rotational constants (GHz): 4.538, 0.640, 0.585

16
O=C(O)/C=C/[C@@H](O)CF C5H7FO3
H -0.9854 -3.6269 -2.1592
F 0.7233 2.5006 2.2672
O -1.3034 -2.8698 -1.6518
O -1.2691 1.3952 0.6798
H 0.6564 0.4902 2.2586
H 1.3483 -0.1190 -0.7921
C 0.0967 1.2989 0.3450
C -0.2372 -2.0642 -1.4723
C -0.5967 -0.8589 -0.6973
H -1.3724 2.1700 1.2380
H -1.6178 -0.7406 -0.3701
C 0.3404 0.0496 -0.4304
O 0.8571 -2.3277 -1.9038
C 0.9488 1.3038 1.5969
H 0.4007 2.1560 -0.2693
H 2.0102 1.2430 1.3607

O=C(O)/C=C\[C@@H](O)CF, C5H7FO3:

Rotational constants (GHz): 3.144, 0.891, 0.753

16
O=C(O)/C=C\[C@@H](O)CF C5H7FO3
F 0.3208 -2.7262 -1.1168
O 1.5812 2.5771 1.3687
H 1.1743 -0.8979 -1.1126
H -1.7470 -2.5202 -0.1212
O 1.7220 0.3701 1.0066
C -0.2150 1.5743 0.2758
C 0.1852 -1.3424 -1.1796
H -0.1538 -1.1404 0.9105
H -0.5620 2.5900 0.1592
H 2.4410 2.3836 1.7628
C -0.6840 -0.9108 -0.0152
C -0.9878 0.5517 -0.1056
C 1.1077 1.4046 0.9022
H -1.9558 0.7696 -0.5404
O -1.9334 -1.5793 -0.0661
H -0.2935 -1.1037 -2.1285